Relaxed molecules: calculated positions (Å); atoms in the order of the SMILES, hydrogens last

{"atoms": ["C", "C", "C", "C", "O", "C", "C", "O", "O", "O", "C", "H", "H", "H", "H", "H", "H", "H", "H", "H", "H"],
 "positions": [[-1.161, -2.893, -1.104], [-0.57, -1.689, -0.528], [-0.085, -0.7, -0.037], [0.476, 0.545, 0.538], [-0.157, 0.86, 1.754], [0.35, 1.693, -0.46], [-1.078, 2.038, -0.769], [-2.029, 1.811, -0.06], [-1.198, 2.678, -1.942], [1.841, 0.434, 0.779], [2.191, -0.59, 1.701], [-0.483, -3.352, -1.819], [-1.382, -3.619, -0.325], [-2.09, -2.652, -1.618], [-1.08, 1.05, 1.537], [0.821, 2.57, -0.011], [0.879, 1.456, -1.379], [-2.133, 2.897, -2.041], [3.273, -0.563, 1.778], [1.874, -1.566, 1.332], [1.743, -0.404, 2.675]]}

Bonds of each atom but hydrogen, with their lengths:
C1: C2 1.460, H12 1.087, H13 1.088, H14 1.089
C2: C1 1.460, C3 1.206
C3: C2 1.206, C4 1.482
C4: C3 1.482, O5 1.407, C6 1.526, O10 1.391
O5: C4 1.407, H15 0.967
C6: C4 1.526, C7 1.501, H16 1.092, H17 1.087
C7: C6 1.501, O8 1.208, O9 1.342
O8: C7 1.208
O9: C7 1.342, H18 0.965
O10: C4 1.391, C11 1.422
C11: O10 1.422, H19 1.085, H20 1.091, H21 1.088

Double bond: C7=O8
Triple bond: C2#C3

SMILES: CC#C[C@](O)(CC(=O)O)OC

---

{"atoms": ["C", "C", "O", "C", "C", "N", "C", "C", "F", "F", "H", "H", "H", "H", "H", "H", "H", "H", "H", "H", "H"],
 "positions": [[0.003, -1.247, 2.141], [0.629, -0.701, 0.887], [1.7, -1.103, 0.486], [-0.134, 0.386, 0.141], [-1.582, -0.042, -0.104], [-1.617, -1.322, -0.804], [0.563, 0.77, -1.159], [1.835, 1.545, -0.95], [1.569, 2.696, -0.263], [2.339, 1.919, -2.158], [-0.798, -1.93, 1.856], [-0.431, -0.452, 2.747], [0.75, -1.791, 2.71], [-0.165, 1.262, 0.798], [-2.089, -0.17, 0.852], [-2.094, 0.771, -0.632], [-1.238, -1.231, -1.736], [-2.569, -1.643, -0.91], [-0.095, 1.401, -1.76], [0.819, -0.12, -1.733], [2.606, 1.002, -0.411]]}

Bonds of each atom but hydrogen, with their lengths:
C1: C2 1.504, H11 1.091, H12 1.090, H13 1.085
C2: C1 1.504, O3 1.212, C4 1.523
O3: C2 1.212
C4: C2 1.523, C5 1.530, C7 1.524, H14 1.095
C5: C4 1.530, N6 1.459, H15 1.090, H16 1.096
N6: C5 1.459, H17 1.010, H18 1.010
C7: C4 1.524, C8 1.504, H19 1.092, H20 1.090
C8: C7 1.504, F9 1.367, F10 1.361, H21 1.086
F9: C8 1.367
F10: C8 1.361

Double bond: C2=O3

C4 [C@H]: H14, C5, C7 anticlockwise seen from C2

SMILES: CC(=O)[C@H](CN)CC(F)F